**Bond lengths and angles, calculated (isolated molecules, atoms numbered as in the SMILES, hydrogens last)**

O=C(CN[C@@H](F)C(=O)OC(F)(F)F)c1nnsn1:

bond     length (Å)
O1=C2    1.205
C2-C3    1.508
C3-N4    1.442
N4-C5    1.389
C5-F6    1.415
C5-C7    1.521
C7=O8    1.188
C7-O9    1.372
O9-C10   1.376
C10-F11  1.320
C10-F12  1.319
C10-F13  1.318
C2-C14   1.497
C14:N15  1.367
N15:N16  1.295
N16:S17  1.656
S17:N18  1.607
N18:C14  1.321

angle       value (degrees)
O1-C2-C3    122.9
O1-C2-C14   121.1
C3-C2-C14   115.9
C2-C3-N4    109.5
C3-N4-C5    116.1
N4-C5-F6    113.8
N4-C5-C7    109.5
F6-C5-C7    104.4
C5-C7-O8    125.6
C5-C7-O9    109.1
O8-C7-O9    125.2
C7-O9-C10   117.9
O9-C10-F11  111.6
O9-C10-F12  111.7

CCOC[C@@](O)(S)[C@@H](NC)c1nnc[nH]1:

bond     length (Å)
C1-C2    1.508
C2-O3    1.419
O3-C4    1.408
C4-C5    1.523
C5-O6    1.406
C5-S7    1.838
C5-C8    1.536
C8-N9    1.455
N9-C10   1.460
C8-C11   1.491
C11:N12  1.309
N12:N13  1.383
N13:C14  1.307
C14:N15  1.359
N15:C11  1.358

angle       value (degrees)
C1-C2-O3    108.3
C2-O3-C4    112.1
O3-C4-C5    106.7
C4-C5-O6    109.9
C4-C5-S7    107.1
C4-C5-C8    110.8
O6-C5-S7    111.1
O6-C5-C8    104.8
S7-C5-C8    113.2
C5-C8-N9    109.9
C5-C8-C11   112.9
N9-C8-C11   110.7
C8-N9-C10   111.9
C8-C11-N12  125.2

CC(=O)N[C@@H](O)[C@H](O)C[N+](=O)[O-]:

bond     length (Å)
C1-C2    1.505
C2=O3    1.226
C2-N4    1.355
N4-C5    1.457
C5-O6    1.396
C5-C7    1.543
C7-O8    1.407
C7-C9    1.521
C9-N10   1.490
N10=O11  1.222
N10-O12  1.222

angle        value (degrees)
C1-C2-O3     120.9
C1-C2-N4     115.8
O3-C2-N4     123.3
C2-N4-C5     125.5
N4-C5-O6     112.7
N4-C5-C7     112.6
O6-C5-C7     109.8
C5-C7-O8     110.8
C5-C7-C9     110.6
O8-C7-C9     104.8
C7-C9-N10    109.6
C9-N10-O11   117.9
C9-N10-O12   116.9
O11-N10-O12  125.2

C#C[C@@H](C=C)C[C@H](C=C)N(C)C:

bond     length (Å)
C1#C2    1.206
C2-C3    1.468
C3-C4    1.509
C4=C5    1.331
C3-C6    1.528
C6-C7    1.527
C7-C8    1.506
C8=C9    1.332
C7-N10   1.469
N10-C11  1.451
N10-C12  1.453

angle        value (degrees)
C1-C2-C3     179.0
C2-C3-C4     109.4
C2-C3-C6     111.0
C4-C3-C6     114.1
C3-C4-C5     126.0
C3-C6-C7     113.0
C6-C7-C8     110.2
C6-C7-N10    111.1
C8-C7-N10    114.1
C7-C8-C9     123.9
C7-N10-C11   111.5
C7-N10-C12   114.4
C11-N10-C12  110.2